**Heats of reaction, calculated (isolated molecules, 298.15 K, ±0.03 eV)**

{"reaction": "CS(=O)(=O)n1cccc1 + chlorine (ClCl) -> CS(=O)(=O)n1cccc1Cl + hydrogen chloride (Cl)", "type": "chlorination of the aromatic ring", "delta_h_ev": -1.018, "gibbs_energy_of_reaction_ev": -0.987}
{"reaction": "CS(=O)(=O)n1cccc1 + chlorine (ClCl) -> O=S(=O)(CCl)n1cccc1 + hydrogen chloride (Cl)", "type": "chlorination of a saturated carbon", "delta_h_ev": -0.951, "gibbs_energy_of_reaction_ev": -0.922}
{"reaction": "CS(=O)(=O)n1cccc1 + nitric acid (O[N+](=O)[O-]) -> CS(=O)(=O)n1ccc([N+](=O)[O-])c1 + water (O)", "type": "nitration of the aromatic ring with nitric acid", "delta_h_ev": -1.212, "gibbs_energy_of_reaction_ev": -1.153}
{"reaction": "CS(=O)(=O)n1cccc1 + chlorine (ClCl) -> CS(=O)(=O)n1ccc(Cl)c1 + hydrogen chloride (Cl)", "type": "chlorination of the aromatic ring", "delta_h_ev": -1.148, "gibbs_energy_of_reaction_ev": -1.130}
{"reaction": "CC(C)CC(=O)NCC1CC1 + methane (C) -> propane (CCC) + CCC(=O)NCC1CC1", "type": "exchange of groups with methane", "delta_h_ev": 0.230, "gibbs_energy_of_reaction_ev": 0.127}
{"reaction": "CC(C)CC(=O)NCC1CC1 + chlorine (ClCl) -> CC(C)(Cl)CC(=O)NCC1CC1 + hydrogen chloride (Cl)", "type": "chlorination of a saturated carbon", "delta_h_ev": -1.443, "gibbs_energy_of_reaction_ev": -1.382}
{"reaction": "CC(C)CC(=O)NCC1CC1 + hydrogen ([H][H]) -> CC(C)CNC(=O)CC(C)C", "type": "opening of the three-membered ring with hydrogen", "delta_h_ev": -1.651, "gibbs_energy_of_reaction_ev": -1.310}
{"reaction": "CC(C)CC(=O)NCC1CC1 + methane (C) -> CC(=O)NCC1CC1 + isobutane (CC(C)C)", "type": "exchange of groups with methane", "delta_h_ev": 0.144, "gibbs_energy_of_reaction_ev": 0.039}